Computed positions (Å), a molecule relaxed and distorted. Atoms in the order of the SMILES, hydrogens last

# Cc1ccc([SiH2]OCS(C)(=O)=O)cc1

0.37 eV higher:
{"atoms": ["C", "C", "C", "C", "C", "Si", "O", "C", "S", "C", "O", "O", "C", "C", "H", "H", "H", "H", "H", "H", "H", "H", "H", "H", "H", "H", "H", "H"],
 "positions": [[-0.77, 2.65, 3.68], [-0.85, 1.93, 2.37], [-1.93, 1.09, 2.08], [-2.03, 0.45, 0.86], [-1.05, 0.61, -0.13], [-1.19, -0.26, -1.75], [-0.54, -1.8, -1.66], [0.51, -2.18, -0.84], [2.09, -1.68, -1.53], [2.15, -2.52, -3.09], [2.02, -0.27, -1.79], [3.12, -2.22, -0.68], [0.03, 1.45, 0.16], [0.13, 2.1, 1.39], [0.26, 2.88, 3.93], [-1.31, 3.6, 3.63], [-1.2, 2.06, 4.48], [-2.71, 0.95, 2.83], [-2.89, -0.19, 0.66], [-0.55, 0.5, -2.83], [-2.61, -0.52, -2.07], [0.49, -1.7, 0.14], [0.53, -3.26, -0.73], [1.38, -2.25, -3.6], [3.06, -2.19, -3.57], [2.17, -3.59, -2.92], [0.82, 1.59, -0.57], [0.98, 2.74, 1.6]]}

Relaxed:
{"atoms": ["C", "C", "C", "C", "C", "Si", "O", "C", "S", "C", "O", "O", "C", "C", "H", "H", "H", "H", "H", "H", "H", "H", "H", "H", "H", "H", "H", "H"],
 "positions": [[-0.77, 2.65, 3.68], [-0.85, 1.93, 2.37], [-1.93, 1.09, 2.08], [-2.03, 0.45, 0.86], [-1.05, 0.61, -0.13], [-1.19, -0.26, -1.75], [-0.54, -1.8, -1.66], [0.51, -2.18, -0.84], [2.09, -1.68, -1.53], [2.15, -2.52, -3.09], [2.02, -0.27, -1.79], [3.12, -2.22, -0.68], [0.03, 1.45, 0.16], [0.13, 2.1, 1.39], [0.26, 2.88, 3.93], [-1.31, 3.6, 3.63], [-1.2, 2.06, 4.48], [-2.71, 0.95, 2.83], [-2.89, -0.19, 0.66], [-0.55, 0.5, -2.83], [-2.61, -0.52, -2.07], [0.49, -1.7, 0.14], [0.53, -3.26, -0.73], [1.28, -2.22, -3.67], [3.06, -2.19, -3.57], [2.17, -3.59, -2.92], [0.82, 1.59, -0.57], [0.98, 2.74, 1.6]]}